Calculated conformers (isolated molecules, atoms numbered as in the SMILES, hydrogens last, ±0.4 kJ/mol)

CC(=O)CSC(=O)CN:

conformer: shape | energy above the lowest (kJ/mol)
1: C1-C2-C4-S5 -153°; C2-C4-S5-C6 64°; C4-S5-C6-O7 3°; S5-C6-C8-N9 -168°; C6-C8-N9-H17 -53° | 0.00
2: C1-C2-C4-S5 151°; C2-C4-S5-C6 -65°; C4-S5-C6-O7 0°; S5-C6-C8-N9 -172°; C6-C8-N9-H17 -53° | 0.09
3: C1-C2-C4-S5 -73°; C2-C4-S5-C6 98°; C4-S5-C6-O7 1°; S5-C6-C8-N9 -168°; C6-C8-N9-H17 -51° | 0.74
4: C1-C2-C4-S5 -148°; C2-C4-S5-C6 68°; C4-S5-C6-O7 -4°; S5-C6-C8-N9 156°; C6-C8-N9-H17 40° | 7.10

CC(=O)CSC(=O)COC(F)(F)F:

1: C1-C2-C4-S5 -157°; C2-C4-S5-C6 64°; C4-S5-C6-O7 6°; S5-C6-C8-O9 -160°; C6-C8-O9-C10 88° | 0.00
2: C1-C2-C4-S5 -68°; C2-C4-S5-C6 97°; C4-S5-C6-O7 -3°; S5-C6-C8-O9 156°; C6-C8-O9-C10 -87° | 1.12
3: C1-C2-C4-S5 -155°; C2-C4-S5-C6 63°; C4-S5-C6-O7 6°; S5-C6-C8-O9 -161°; C6-C8-O9-C10 -179° | 1.98
4: C1-C2-C4-S5 -22°; C2-C4-S5-C6 -66°; C4-S5-C6-O7 5°; S5-C6-C8-O9 -160°; C6-C8-O9-C10 88° | 4.63
5: C1-C2-C4-S5 178°; C2-C4-S5-C6 -179°; C4-S5-C6-O7 2°; S5-C6-C8-O9 -171°; C6-C8-O9-C10 92° | 6.11

CC(=O)CSC(=O)C[N+](=O)[O-]:

1: C1-C2-C4-S5 155°; C2-C4-S5-C6 -64°; C4-S5-C6-O7 -5°; S5-C6-C8-N9 157°; C6-C8-N9-O10 -75° | 0.00
2: C1-C2-C4-S5 154°; C2-C4-S5-C6 -66°; C4-S5-C6-O7 2°; S5-C6-C8-N9 33°; C6-C8-N9-O10 -83° | 1.70
3: C1-C2-C4-S5 -60°; C2-C4-S5-C6 98°; C4-S5-C6-O7 -3°; S5-C6-C8-N9 165°; C6-C8-N9-O10 -80° | 2.50
4: C1-C2-C4-S5 -179°; C2-C4-S5-C6 180°; C4-S5-C6-O7 1°; S5-C6-C8-N9 -176°; C6-C8-N9-O10 87° | 4.92

CC(=O)CSC(=O)Cc1ccc(C(F)(F)F)cc1:

1: C1-C2-C4-S5 -149°; C2-C4-S5-C6 65°; C4-S5-C6-O7 -1°; S5-C6-C8-C9 -100°; C6-C8-C9-C10 -73° | 0.00
2: C1-C2-C4-S5 -153°; C2-C4-S5-C6 63°; C4-S5-C6-O7 4°; S5-C6-C8-C9 93°; C6-C8-C9-C10 63° | 0.63
3: C1-C2-C4-S5 -157°; C2-C4-S5-C6 63°; C4-S5-C6-O7 3°; S5-C6-C8-C9 75°; C6-C8-C9-C10 -131° | 0.92
4: C1-C2-C4-S5 153°; C2-C4-S5-C6 -64°; C4-S5-C6-O7 -5°; S5-C6-C8-C9 -107°; C6-C8-C9-C10 -107° | 1.02
5: C1-C2-C4-S5 176°; C2-C4-S5-C6 -179°; C4-S5-C6-O7 -2°; S5-C6-C8-C9 -102°; C6-C8-C9-C10 101° | 5.45

CC(=O)CSC(=O)Cc1ccccc1:

1: C1-C2-C4-S5 -60°; C2-C4-S5-C6 95°; C4-S5-C6-O7 7°; S5-C6-C8-C9 92°; C6-C8-C9-C10 78° | 0.00
2: C1-C2-C4-S5 64°; C2-C4-S5-C6 -95°; C4-S5-C6-O7 -6°; S5-C6-C8-C9 -93°; C6-C8-C9-C10 -75° | 0.03
3: C1-C2-C4-S5 -149°; C2-C4-S5-C6 67°; C4-S5-C6-O7 -2°; S5-C6-C8-C9 -93°; C6-C8-C9-C10 106° | 3.76
4: C1-C2-C4-S5 -24°; C2-C4-S5-C6 -63°; C4-S5-C6-O7 -2°; S5-C6-C8-C9 -92°; C6-C8-C9-C10 108° | 3.79

CC(=O)NCC(=O)SCC=O:

1: C1-C2-N4-C5 -176°; C2-N4-C5-C6 92°; N4-C5-C6-O7 180°; C5-C6-S8-C9 -179°; C6-S8-C9-C10 -85° | 0.00
2: C1-C2-N4-C5 -179°; C2-N4-C5-C6 176°; N4-C5-C6-O7 -2°; C5-C6-S8-C9 179°; C6-S8-C9-C10 84° | 1.25
3: C1-C2-N4-C5 170°; C2-N4-C5-C6 -65°; N4-C5-C6-O7 -24°; C5-C6-S8-C9 178°; C6-S8-C9-C10 83° | 1.86
4: C1-C2-N4-C5 -180°; C2-N4-C5-C6 179°; N4-C5-C6-O7 -1°; C5-C6-S8-C9 180°; C6-S8-C9-C10 180° | 6.37